## Enthalpies of isomers of C9H9ClN2O3 (calculated, isolated molecules, 298.15 K, from a machine-learned potential, ±3 kJ/mol)

isomer	relative enthalpy (kJ/mol)
COC(=O)NC(=O)Nc1ccc(Cl)cc1	0
CC(=O)Nc1cc(Cl)c2c(c1)[C@@H](NO)O2	381